## Proton affinities, calculated (gas phase, 298.15 K, machine-learned potential, ±2 kJ/mol)

### Cc1cc(F)cc(CO)c1

| ion formed | atom | proton affinity (kJ/mol) |
| --- | --- | --- |
| Cc1cc(F)cc(C[OH2+])c1 | O | 791.4 |

### Cc1cc(F)cc(S(C)(=O)=O)c1

| ion formed | atom | proton affinity (kJ/mol) |
| --- | --- | --- |
| Cc1cc(F)cc(S(C)(=O)=[OH+])c1 | O | 820.1 |

### Cc1cc(N)cc(Br)c1

| ion formed | atom | proton affinity (kJ/mol) |
| --- | --- | --- |
| Cc1cc([NH3+])cc(Br)c1 | N | 869.6 |

### Cc1cc(S)cc(C(F)(F)F)c1

| ion formed | atom | proton affinity (kJ/mol) |
| --- | --- | --- |
| Cc1cc([SH2+])cc(C(F)(F)F)c1 | S | 771.1 |

### Cc1cc(S)cc(CO)c1

| ion formed | atom | proton affinity (kJ/mol) |
| --- | --- | --- |
| Cc1cc([SH2+])cc(CO)c1 | S | 812.5 |
| Cc1cc(S)cc(C[OH2+])c1 | O | 802.3 |

### FC(F)(F)c1cc(S)cc(Cc2ccccc2)c1

| ion formed | atom | proton affinity (kJ/mol) |
| --- | --- | --- |
| FC(F)(F)c1cc([SH2+])cc(Cc2ccccc2)c1 | S | 782.3 |